# Reaction energies, calculated (isolated molecules, 298.15 K, ±3 kJ/mol)

reaction                                                                                                       type                                                reaction enthalpy (kJ/mol)  Gibbs energy of reaction (kJ/mol)
NCc1cnncc1F + O[N+](=O)[O-] = NCc1cnnc([N+](=O)[O-])c1F + O                                                    nitration of the aromatic ring with nitric acid     -86                         -81
CC(=O)NC(NC(=O)c1ccccc1)C(C)C + ClCl = CC(C)C(NC(=O)CCl)NC(=O)c1ccccc1 + Cl                                    chlorination of a saturated carbon                  -112                        -106
CC(=O)Oc1ccc(F)[nH]1 + O[N+](=O)[O-] = CC(=O)Oc1cc([N+](=O)[O-])c(F)[nH]1 + O                                  nitration of the aromatic ring with nitric acid     -112                        -106
CC(=O)CNC(=O)C(CBr)C(=O)O + CO = COC(=O)C(CBr)C(=O)NCC(C)=O + O                                                esterification with methanol                        -22                         -17
COC(=O)CC(=O)CSC + C = CCSC + COC(=O)CC=O                                                                      exchange of groups with methane                     46                          34
C=CCC1(OC)CC(C(=O)C23CNC2(NN)CCCO3)([N+](=O)[O-])C1 + O = COC1(CCCO)CC(C(=O)C23CNC2(NN)CCCO3)([N+](=O)[O-])C1  addition of water to the C=C bond                   -23                         25
CC(O[N+](=O)[O-])c1ccc([N+](=O)[O-])cc1 + ClCl = CC(Cl)(O[N+](=O)[O-])c1ccc([N+](=O)[O-])cc1 + Cl              chlorination of a saturated carbon                  -109                        -104
CC(=O)c1cccnc1CO + O[N+](=O)[O-] = CC(=O)c1c([N+](=O)[O-])ccnc1CO + O                                          nitration of the aromatic ring with nitric acid     -97                         -94
CC(=O)NN1CCN(C)CC1 + C = CC + CN1CCN(NC=O)CC1                                                                  exchange of groups with methane                     36                          34
CC(=O)Oc1ccc2c(C(C)=O)c[nH]c2c1 + ClCl = CC(=O)c1c[nH]c2cc(OC(=O)CCl)ccc12 + Cl                                chlorination of a saturated carbon                  -96                         -91
CP(C)CC(CCl)N=O + ClCl = CP(CCl)CC(CCl)N=O + Cl                                                                chlorination of a saturated carbon                  -112                        -107
CC(=O)c1cc(-c2ccccc2)nc(N(C)C)n1 + C#N = CN(C)c1nc(-c2ccccc2)cc(C(C)(O)C#N)n1                                  addition of hydrogen cyanide to the carbonyl group  -47                         2